**Conformers, calculated (isolated molecules, atoms numbered as in the SMILES, hydrogens last, ±0.4 kJ/mol)**

**C/C=C/COS(C)(=O)=O**

conformer	shape	energy above the lowest (kJ/mol)
1	C2-C3-C4-O5 -119°; C3-C4-O5-S6 -177°; C4-O5-S6-C7 -180°	0.00
2	C2-C3-C4-O5 -117°; C3-C4-O5-S6 69°; C4-O5-S6-C7 152°	0.51
3	C2-C3-C4-O5 -116°; C3-C4-O5-S6 -97°; C4-O5-S6-C7 174°	1.15
4	C2-C3-C4-O5 0°; C3-C4-O5-S6 -179°; C4-O5-S6-C7 179°	3.28

**C/C=C\COS(C)(=O)=O**

conformer	shape	energy above the lowest (kJ/mol)
1	C2-C3-C4-O5 115°; C3-C4-O5-S6 178°; C4-O5-S6-C7 179°	0.00
2	C2-C3-C4-O5 -119°; C3-C4-O5-S6 -177°; C4-O5-S6-C7 -179°	0.00
3	C2-C3-C4-O5 -111°; C3-C4-O5-S6 101°; C4-O5-S6-C7 -177°	1.84

**CC/C=C/COOC**

conformer	shape	energy above the lowest (kJ/mol)
1	C1-C2-C3-C4 0°; C3-C4-C5-O6 -118°; C4-C5-O6-O7 71°; C5-O6-O7-C8 -120°	0.00
2	C1-C2-C3-C4 119°; C3-C4-C5-O6 -118°; C4-C5-O6-O7 71°; C5-O6-O7-C8 -120°	0.01
3	C1-C2-C3-C4 116°; C3-C4-C5-O6 -118°; C4-C5-O6-O7 -174°; C5-O6-O7-C8 -128°	2.58
4	C1-C2-C3-C4 -2°; C3-C4-C5-O6 -118°; C4-C5-O6-O7 -173°; C5-O6-O7-C8 -126°	2.60
5	C1-C2-C3-C4 -2°; C3-C4-C5-O6 -115°; C4-C5-O6-O7 -175°; C5-O6-O7-C8 115°	2.82